**Tautomeric equilibria, computed (gas phase, 298.15 K, ±0.5 kcal/mol)**

| tautomer A | tautomer B | ΔH (A to B) (kcal/mol) | ΔG (A to B) (kcal/mol) |
| --- | --- | --- | --- |
| CC(=O)OC=C(O)NCC#N | CC(=O)OCC(=O)NCC#N | -24.9 | -24.4 |
| C=C(O)OCC(=O)NCC#N | CC(=O)OCC(=O)NCC#N | -25.9 | -26.1 |
| C=C(O)OC=C(O)NCC#N | CC(=O)OCC(=O)NCC#N | -51.6 | -52.0 |
| CC(=O)OCC(O)=NCC#N | CC(=O)OCC(=O)NCC#N | -10.8 | -11.3 |
| N=c1ccnc(-c2ccccc2)[nH]1 | Nc1ccnc(-c2ccccc2)n1 | -13.2 | -13.2 |
| N=c1cc[nH]c(-c2ccccc2)n1 | Nc1ccnc(-c2ccccc2)n1 | -18.1 | -17.9 |